**Electron affinities of radicals (computed, gas phase, 298.15 K, from a machine-learned potential, ±2 kJ/mol)**

radical                 anion                    electron affinity (kJ/mol)
O=[N+]([O-])C1C[N]CCO1  O=[N+]([O-])C1C[N-]CCO1  159